Calculated positions (bohr) and forces (hartree/bohr, ±0.00018), distorted molecules. Atoms in the order of the SMILES, hydrogens last

C=C[C@@H](CC#N)S/C=C\C#N:

Energy above the relaxed shape: 0.1244 hartree

atom x y z Fx Fy Fz
C1 -0.191 -4.190 -1.857 0.0061 -0.0312 0.0465
C2 0.313 -1.720 -2.031 -0.1171 -0.0887 -0.1476
C3 1.548 -0.292 -0.462 0.0618 0.0773 0.1796
C4 3.860 0.973 -1.399 0.0064 -0.0191 -0.0178
C5 5.670 -0.916 -2.067 0.0645 -0.0781 -0.0106
N6 7.109 -2.599 -2.455 -0.0422 0.0513 0.0092
S7 -0.578 2.489 0.832 0.0587 0.0143 -0.0310
C8 -2.983 0.932 1.931 -0.0432 -0.0142 0.0380
C9 -4.867 1.940 3.367 -0.0264 -0.1038 -0.0190
C10 -4.962 4.364 3.578 -0.0057 0.3235 0.0505
N11 -4.976 6.831 3.933 0.0011 -0.1918 -0.0298
H12 0.222 -5.379 -0.101 0.0047 0.0240 -0.0229
H13 -1.133 -5.374 -3.207 -0.0053 0.0094 -0.0117
H14 -0.692 -0.855 -3.780 0.0274 -0.0068 0.0263
H15 2.177 -1.414 1.388 -0.0169 0.0218 -0.0356
H16 3.474 1.798 -3.132 -0.0123 0.0306 -0.0331
H17 4.819 2.224 -0.229 0.0054 0.0275 0.0280
H18 -3.017 -1.012 1.787 0.0028 -0.0421 -0.0115
H19 -6.681 0.997 3.970 0.0301 -0.0037 -0.0074

NC(=S)NC(F)F:

Energy above the relaxed shape: 0.0158 hartree

atom x y z Fx Fy Fz
N1 2.840 2.223 -1.030 -0.0012 -0.0010 -0.0008
C2 1.357 0.863 0.555 0.0009 -0.0005 0.0029
S3 1.823 0.814 3.641 0.0001 0.0002 -0.0003
N4 -0.536 -0.407 -0.666 0.0310 -0.0366 0.1464
C5 -2.431 -1.776 0.609 0.0008 -0.0006 0.0022
F6 -3.052 -3.810 -0.808 0.0001 -0.0001 -0.0002
F7 -4.578 -0.393 0.823 0.0002 0.0002 -0.0001
H8 2.918 1.788 -2.878 0.0001 0.0003 0.0001
H9 4.388 2.988 -0.246 0.0003 0.0002 0.0002
H10 -0.887 -0.004 -2.254 -0.0319 0.0380 -0.1504
H11 -1.791 -2.339 2.471 -0.0004 -0.0001 0.0001

C/N=C(\CN(C)C)C1CC1:

Energy above the relaxed shape: 0.0693 hartree

atom x y z Fx Fy Fz
C1 3.997 1.495 2.052 0.1660 -0.0379 0.0003
N2 3.055 -0.912 1.640 -0.0471 -0.0038 -0.0016
C3 0.713 -0.722 1.114 -0.0241 -0.0262 -0.0076
C4 -0.791 1.701 0.887 -0.0033 0.0007 0.0006
N5 -2.146 1.827 -1.503 -0.0003 -0.0009 0.0001
C6 -0.385 1.982 -3.602 0.0000 0.0003 -0.0007
C7 -3.832 3.990 -1.515 -0.0001 0.0000 -0.0003
C8 -0.787 -3.069 0.758 -0.0025 0.0022 -0.0028
C9 -0.247 -5.284 2.479 0.0007 0.0004 0.0000
C10 0.519 -5.400 -0.231 0.0003 0.0002 0.0008
H11 4.263 2.800 0.615 -0.0164 0.0268 -0.0270
H12 6.570 0.789 1.936 -0.0553 0.0262 0.0049
H13 4.247 2.143 3.891 -0.0157 0.0150 0.0334
H14 0.417 3.366 1.161 -0.0033 -0.0008 -0.0004
H15 -2.189 1.698 2.409 -0.0001 -0.0003 0.0000
H16 0.850 0.337 -3.607 0.0001 -0.0002 -0.0001
H17 -1.432 2.016 -5.374 0.0002 -0.0001 0.0004
H18 0.797 3.694 -3.509 -0.0001 0.0000 -0.0001
H19 -4.878 4.039 -3.287 0.0003 -0.0002 0.0003
H20 -5.178 3.831 0.033 -0.0001 0.0000 0.0001
H21 -2.808 5.790 -1.314 0.0000 0.0000 0.0001
H22 -2.721 -2.771 0.179 0.0003 -0.0007 0.0000
H23 1.239 -4.982 3.843 0.0000 -0.0004 0.0002
H24 -1.834 -6.407 3.094 -0.0001 0.0001 0.0000
H25 2.506 -5.177 -0.634 0.0002 -0.0004 -0.0002
H26 -0.541 -6.605 -1.488 0.0000 -0.0001 -0.0004

C[S@@](=O)[C@H]1CC[C@@H](C=O)C1:

Energy above the relaxed shape: 0.0420 hartree

atom x y z Fx Fy Fz
C1 -5.679 0.953 -0.361 0.0009 -0.0039 0.0001
S2 -3.494 -0.191 2.125 -0.0144 -0.0341 -0.0434
O3 -3.095 -2.930 1.355 -0.0026 0.0206 0.0166
C4 -0.769 1.451 0.977 0.0209 -0.0080 0.0547
C5 1.414 0.739 2.879 -0.0071 0.0149 0.0374
C6 3.094 -1.158 1.485 -0.0546 0.0140 -0.0142
C7 3.039 -0.055 -1.169 -0.0002 0.0603 0.0167
C8 3.683 -1.774 -3.094 0.0571 -0.0958 -0.0586
O9 5.517 -1.677 -4.560 -0.0381 0.0116 0.0248
C10 0.262 0.602 -1.475 -0.0416 -0.0065 -0.0458
H11 -5.899 3.005 -0.059 -0.0008 -0.0076 -0.0054
H12 -4.878 0.496 -2.327 -0.0136 0.0048 0.0332
H13 -7.515 -0.020 0.053 0.0182 0.0082 -0.0092
H14 -1.299 3.383 1.322 0.0027 0.0129 -0.0105
H15 2.402 2.564 3.412 -0.0049 -0.0233 -0.0080
H16 0.656 -0.062 4.733 0.0093 0.0099 -0.0236
H17 4.830 -1.416 2.283 0.0490 -0.0040 0.0189
H18 2.076 -2.953 1.478 0.0015 -0.0012 -0.0021
H19 4.232 1.759 -1.418 -0.0158 -0.0294 0.0093
H20 2.657 -3.784 -3.056 0.0067 0.0406 0.0004
H21 -0.018 2.112 -2.903 0.0012 -0.0139 0.0023
H22 -0.931 -1.187 -2.048 0.0263 0.0299 0.0064